## Bond dissociation enthalpy by substituent (calculated, gas phase, 298.15 K, machine-learned potential, ±0.03 eV)

substituent	molecule	product	bond dissociation enthalpy (eV)
formyl	O=CCSSCCF	[CH2]C=O + FCCS[S]	2.237
acetyl	CC(=O)CSSCCF	[CH2]C(C)=O + FCCS[S]	2.295
chloro	FCCSSCCl	FCCS[S] + [CH2]Cl	2.439
H	CSSCCF	[CH3] + FCCS[S]	2.570
methylsulfonyl	CS(=O)(=O)CSSCCF	[CH2]S(C)(=O)=O + FCCS[S]	2.594
tert-butyl	CC(C)(C)CSSCCF	[CH2]C(C)(C)C + FCCS[S]	2.615

substituent	molecule	product	bond dissociation enthalpy (eV)
vinyl	C=CN1CCC(Cc2ccccc2)C1	C=CN1[CH]C(Cc2ccccc2)CC1 + [H]	3.825
phenyl	c1ccc(CC2CCN(c3ccccc3)C2)cc1	[CH]1C(Cc2ccccc2)CCN1c1ccccc1 + [H]	3.827
tert-butyl	CC(C)(C)N1CCC(Cc2ccccc2)C1	CC(C)(C)N1[CH]C(Cc2ccccc2)CC1 + [H]	3.856
methylthio	CSN1CCC(Cc2ccccc2)C1	CSN1[CH]C(Cc2ccccc2)CC1 + [H]	3.916
H	c1ccc(CC2CCNC2)cc1	[CH]1NCCC1Cc1ccccc1 + [H]	3.918
aminomethyl	NCN1CCC(Cc2ccccc2)C1	NCN1[CH]C(Cc2ccccc2)CC1 + [H]	3.926
ethynyl	C#CN1CCC(Cc2ccccc2)C1	C#CN1[CH]C(Cc2ccccc2)CC1 + [H]	3.931
dimethylamino	CN(C)N1CCC(Cc2ccccc2)C1	CN(C)N1[CH]C(Cc2ccccc2)CC1 + [H]	3.933
methyl	CN1CCC(Cc2ccccc2)C1	CN1[CH]C(Cc2ccccc2)CC1 + [H]	3.935
hydroxymethyl	OCN1CCC(Cc2ccccc2)C1	OCN1[CH]C(Cc2ccccc2)CC1 + [H]	3.939
ethyl	CCN1CCC(Cc2ccccc2)C1	CCN1[CH]C(Cc2ccccc2)CC1 + [H]	3.941
acetyl	CC(=O)N1CCC(Cc2ccccc2)C1	CC(=O)N1[CH]C(Cc2ccccc2)CC1 + [H]	3.945
carbamoyl	NC(=O)N1CCC(Cc2ccccc2)C1	NC(=O)N1[CH]C(Cc2ccccc2)CC1 + [H]	3.962
amino	NN1CCC(Cc2ccccc2)C1	NN1[CH]C(Cc2ccccc2)CC1 + [H]	3.965
formyl	O=CN1CCC(Cc2ccccc2)C1	O=CN1[CH]C(Cc2ccccc2)CC1 + [H]	3.969
isopropyl	CC(C)N1CCC(Cc2ccccc2)C1	CC(C)N1[CH]C(Cc2ccccc2)CC1 + [H]	3.973
mercapto	SN1CCC(Cc2ccccc2)C1	SN1[CH]C(Cc2ccccc2)CC1 + [H]	3.981
acetamido	CC(=O)NN1CCC(Cc2ccccc2)C1	CC(=O)NN1[CH]C(Cc2ccccc2)CC1 + [H]	3.993
nitro	O=[N+]([O-])N1CCC(Cc2ccccc2)C1	O=[N+]([O-])N1[CH]C(Cc2ccccc2)CC1 + [H]	3.997
cyano	N#CN1CCC(Cc2ccccc2)C1	N#CN1[CH]C(Cc2ccccc2)CC1 + [H]	3.998
methoxycarbonyl	COC(=O)N1CCC(Cc2ccccc2)C1	COC(=O)N1[CH]C(Cc2ccccc2)CC1 + [H]	3.999
cyclopropyl	c1ccc(CC2CCN(C3CC3)C2)cc1	[CH]1C(Cc2ccccc2)CCN1C1CC1 + [H]	4.011
carboxy	O=C(O)N1CCC(Cc2ccccc2)C1	O=C(O)N1[CH]C(Cc2ccccc2)CC1 + [H]	4.012
hydroxy	ON1CCC(Cc2ccccc2)C1	ON1[CH]C(Cc2ccccc2)CC1 + [H]	4.015
acetoxy	CC(=O)ON1CCC(Cc2ccccc2)C1	CC(=O)ON1[CH]C(Cc2ccccc2)CC1 + [H]	4.029
methylsulfonyl	CS(=O)(=O)N1CCC(Cc2ccccc2)C1	CS(=O)(=O)N1[CH]C(Cc2ccccc2)CC1 + [H]	4.040
methoxy	CON1CCC(Cc2ccccc2)C1	CON1[CH]C(Cc2ccccc2)CC1 + [H]	4.046
trifluoromethyl	FC(F)(F)N1CCC(Cc2ccccc2)C1	FC(F)(F)N1[CH]C(Cc2ccccc2)CC1 + [H]	4.056

substituent	molecule	product	bond dissociation enthalpy (eV)
vinyl	C=CCOC(=O)C(N)CO	C=C[CH]OC(=O)C(N)CO + [H]	3.621
ethynyl	C#CCOC(=O)C(N)CO	C#C[CH]OC(=O)C(N)CO + [H]	3.806
formyl	NC(CO)C(=O)OCC=O	NC(CO)C(=O)O[CH]C=O + [H]	3.878
phenyl	NC(CO)C(=O)OCc1ccccc1	NC(CO)C(=O)O[CH]c1ccccc1 + [H]	3.903
cyano	N#CCOC(=O)C(N)CO	N#C[CH]OC(=O)C(N)CO + [H]	3.942
acetyl	CC(=O)COC(=O)C(N)CO	CC(=O)[CH]OC(=O)C(N)CO + [H]	4.037
carboxy	NC(CO)C(=O)OCC(=O)O	NC(CO)C(=O)O[CH]C(=O)O + [H]	4.063
methoxycarbonyl	COC(=O)COC(=O)C(N)CO	COC(=O)[CH]OC(=O)C(N)CO + [H]	4.146
dimethylamino	CN(C)COC(=O)C(N)CO	CN(C)[CH]OC(=O)C(N)CO + [H]	4.162
cyclopropyl	NC(CO)C(=O)OCC1CC1	NC(CO)C(=O)O[CH]C1CC1 + [H]	4.193
methylthio	CSCOC(=O)C(N)CO	CS[CH]OC(=O)C(N)CO + [H]	4.195
mercapto	NC(CO)C(=O)OCS	NC(CO)C(=O)O[CH]S + [H]	4.230
methyl	CCOC(=O)C(N)CO	C[CH]OC(=O)C(N)CO + [H]	4.251
methoxy	COCOC(=O)C(N)CO	CO[CH]OC(=O)C(N)CO + [H]	4.259
hydroxy	NC(CO)C(=O)OCO	NC(CO)C(=O)O[CH]O + [H]	4.263
ethyl	CCCOC(=O)C(N)CO	CC[CH]OC(=O)C(N)CO + [H]	4.265
amino	NCOC(=O)C(N)CO	N[CH]OC(=O)C(N)CO + [H]	4.268
acetamido	CC(=O)NCOC(=O)C(N)CO	CC(=O)N[CH]OC(=O)C(N)CO + [H]	4.270
carbamoyl	NC(=O)COC(=O)C(N)CO	NC(=O)[CH]OC(=O)C(N)CO + [H]	4.274
isopropyl	CC(C)COC(=O)C(N)CO	CC(C)[CH]OC(=O)C(N)CO + [H]	4.280
chloro	NC(CO)C(=O)OCCl	NC(CO)C(=O)O[CH]Cl + [H]	4.287
benzyl	NC(CO)C(=O)OCCc1ccccc1	NC(CO)C(=O)O[CH]Cc1ccccc1 + [H]	4.292
tert-butyl	CC(C)(C)COC(=O)C(N)CO	CC(C)(C)[CH]OC(=O)C(N)CO + [H]	4.305
bromo	NC(CO)C(=O)OCBr	NC(CO)C(=O)O[CH]Br + [H]	4.322
H	COC(=O)C(N)CO	[CH2]OC(=O)C(N)CO + [H]	4.324
nitro	NC(CO)C(=O)OC[N+](=O)[O-]	NC(CO)C(=O)O[CH][N+](=O)[O-] + [H]	4.328
hydroxymethyl	NC(CO)C(=O)OCCO	NC(CO)C(=O)O[CH]CO + [H]	4.329
trifluoromethyl	NC(CO)C(=O)OCC(F)(F)F	NC(CO)C(=O)O[CH]C(F)(F)F + [H]	4.345
methylsulfonyl	CS(=O)(=O)COC(=O)C(N)CO	CS(=O)(=O)[CH]OC(=O)C(N)CO + [H]	4.370
acetoxy	CC(=O)OCOC(=O)C(N)CO	CC(=O)O[CH]OC(=O)C(N)CO + [H]	4.422
aminomethyl	NCCOC(=O)C(N)CO	NC[CH]OC(=O)C(N)CO + [H]	4.427
fluoro	NC(CO)C(=O)OCF	NC(CO)C(=O)O[CH]F + [H]	4.435